Calculated isomers of C11H20ClN (isolated molecules, 298.15 K, ±1 kJ/mol)

isomer: relative enthalpy (kJ/mol)
CN1CC[C@@H]2CC[C@@H](Cl)CCC[C@@H]21: 7.9
CN1CC[C@@H]2CC[C@@H](Cl)CCC[C@H]21: 0.0
CN1CC[C@@H]2CC[C@H](Cl)CCC[C@@H]21: 6.5
CN1CC[C@@H]2CC[C@H](Cl)CCC[C@H]21: 8.3